Relaxed molecules, calculated positions (Å). Atoms in no particular order

atom x y z
C1 0.381 -0.142 -0.115
H2 -2.346 2.284 -1.665
O3 2.388 -1.345 -0.272
H4 1.379 -1.026 2.544
C5 1.423 -1.101 0.419
O6 -0.787 0.994 -3.290
C7 -0.717 0.888 -2.078
C8 -0.521 0.635 0.777
H9 0.941 -0.544 -2.111
C10 1.217 -1.755 1.754
C11 -1.622 1.639 -1.186
O12 -0.439 0.582 1.992
C13 0.281 -0.001 -1.448
C14 -1.525 1.516 0.144
H15 1.919 -2.576 1.846
H16 -2.163 2.058 0.828
H17 0.192 -2.106 1.862

SMILES: CC(=O)C1=CC(=O)C=CC1=O


atom x y z
H1 1.932 4.160 2.610
C2 -0.058 -0.037 0.303
C3 -0.726 -1.179 0.032
C4 -0.176 0.674 1.552
H5 0.594 0.384 -0.455
H6 -1.055 -4.832 -4.696
H7 2.582 4.683 1.049
H8 -1.930 -3.452 -0.732
C9 -0.621 -1.877 -1.222
C10 1.767 4.153 1.535
H11 -0.884 0.292 2.277
C12 0.529 1.773 1.885
S13 1.793 2.468 0.902
C14 -1.285 -3.022 -1.488
C15 -1.187 -3.712 -2.725
H16 0.024 -1.451 -1.983
H17 0.368 2.254 2.842
C18 -1.119 -4.313 -3.773
H19 -1.376 -1.608 0.789
H20 0.827 4.644 1.295

SMILES: C#C/C=C/C=C/C=C\SC